## Vibrations, computed (gas phase, harmonic)

### CC(=O)NCNS(=O)(=O)c1cccc(C#N)c1, C10H11N3O3S

Harmonic vibrations (cm^-1): 20, 31, 46, 71, 84, 100, 113, 144, 180, 188, 210, 267, 296, 305, 343, 380, 399, 403, 450, 463, 475, 510, 546, 559, 586, 612, 626, 644, 693, 699, 719, 818, 837, 864, 889, 919, 958, 1006, 1012, 1014, 1060, 1075, 1091, 1109, 1122, 1142, 1187, 1196, 1234, 1274, 1303, 1318, 1341, 1404, 1407, 1414, 1446, 1463, 1474, 1486, 1493, 1511, 1543, 1619, 1644, 1737, 2284, 3054, 3101, 3135, 3152, 3167, 3199, 3204, 3211, 3218, 3553, 3659
Zero-point energy: 5.735 eV
Entropy at 298.15 K (vibrations below 60 cm^-1 counted as 60): 543.0 J/(mol K)
Rotational constants (GHz): 0.575, 0.393, 0.314

### C#CC[C@H](Br)CC, C6H9Br

Harmonic vibrations (cm^-1): 79, 94, 138, 196, 229, 242, 337, 349, 390, 492, 646, 655, 661, 811, 841, 945, 966, 1048, 1066, 1120, 1136, 1208, 1248, 1311, 1335, 1351, 1403, 1421, 1479, 1486, 1506, 1514, 2175, 3035, 3043, 3057, 3077, 3099, 3113, 3119, 3131, 3464
Zero-point energy: 3.596 eV
Entropy at 298.15 K (vibrations below 60 cm^-1 counted as 60): 389.3 J/(mol K)
Rotational constants (GHz): 2.614, 1.000, 0.752

### N#Cc1ccc([C@H](C=O)/C=C/CF)cc1, C12H10FNO

Harmonic vibrations (cm^-1): 29, 39, 53, 62, 89, 115, 123, 142, 200, 250, 265, 299, 329, 408, 421, 476, 481, 545, 553, 599, 644, 684, 732, 750, 807, 828, 853, 859, 936, 978, 992, 994, 998, 1022, 1042, 1046, 1087, 1130, 1151, 1200, 1211, 1222, 1252, 1279, 1303, 1319, 1326, 1342, 1358, 1414, 1418, 1445, 1517, 1548, 1612, 1660, 1726, 1780, 2282, 2938, 2999, 3059, 3115, 3163, 3171, 3181, 3186, 3211, 3212
Zero-point energy: 5.174 eV
Entropy at 298.15 K (vibrations below 60 cm^-1 counted as 60): 507.8 J/(mol K)
Rotational constants (GHz): 0.796, 0.327, 0.261

### N#Cc1ccc([C@H](C=O)/C=C\CF)cc1, C12H10FNO

Harmonic vibrations (cm^-1): 29, 43, 54, 79, 92, 118, 132, 176, 197, 206, 296, 329, 332, 407, 419, 482, 539, 552, 576, 611, 656, 698, 732, 744, 768, 816, 851, 855, 930, 942, 976, 991, 999, 1007, 1041, 1044, 1080, 1116, 1130, 1199, 1209, 1220, 1231, 1272, 1278, 1291, 1321, 1352, 1405, 1419, 1434, 1446, 1511, 1544, 1611, 1657, 1702, 1780, 2281, 2943, 3050, 3051, 3116, 3172, 3184, 3191, 3194, 3210, 3212
Zero-point energy: 5.178 eV
Entropy at 298.15 K (vibrations below 60 cm^-1 counted as 60): 500.3 J/(mol K)
Rotational constants (GHz): 0.936, 0.381, 0.315

### CC(=O)Oc1cocc1O, C6H6O4

Harmonic vibrations (cm^-1): 52, 74, 98, 188, 266, 288, 352, 385, 479, 567, 590, 603, 615, 637, 706, 735, 767, 788, 871, 951, 1034, 1067, 1074, 1188, 1226, 1239, 1289, 1303, 1362, 1415, 1451, 1479, 1487, 1608, 1692, 1796, 3069, 3145, 3188, 3295, 3303, 3704
Zero-point energy: 3.188 eV
Entropy at 298.15 K (vibrations below 60 cm^-1 counted as 60): 395.0 J/(mol K)
Rotational constants (GHz): 2.869, 0.986, 0.773

### C[S@](=O)/C=C(/O)Cc1ccncc1, C9H11NO2S

Harmonic vibrations (cm^-1): 31, 41, 51, 94, 123, 157, 229, 231, 254, 322, 375, 384, 392, 432, 461, 470, 503, 513, 666, 678, 707, 750, 780, 802, 835, 869, 897, 933, 952, 956, 983, 986, 1008, 1012, 1094, 1100, 1116, 1163, 1205, 1234, 1244, 1246, 1278, 1328, 1334, 1375, 1414, 1448, 1455, 1475, 1484, 1534, 1612, 1646, 1680, 3044, 3066, 3124, 3144, 3150, 3161, 3168, 3170, 3183, 3193, 3810
Zero-point energy: 5.118 eV
Entropy at 298.15 K (vibrations below 60 cm^-1 counted as 60): 473.0 J/(mol K)
Rotational constants (GHz): 1.408, 0.405, 0.340